## Isomers, computed (isolated molecules, 298.15 K)

### C16H31N3O (±0.9 kcal/mol)

isomer: enthalpy above the lowest of these (kcal/mol)
CCO[C@H]1CC[C@H]2[C@H](N(C)C)[C@@H]3N(C(C)C)CNC[C@@]213: 53.2
COC[C@H]1CN[C@H]2CCC[C@]23C[C@H](N(C)C)[C@@H](N)C[C@@H]13: 30.0
CN[C@]12C[C@@H](NC3(N(C)C)CCCC3)CC[C@H]1CCO2: 26.9
CC(C)[C@H]1CN[C@]2(C(C)C)[C@H](N(C)C)[C@@H](C(N)=O)C[C@H]12: 0.0

### C8H17NO2Si (±0.2 kcal/mol)

C[Si](C)(C)[C@H](O)[C@@H](O)CCC#N: 0.2
C[Si](C)(C)[C@H](O)[C@H](O)CCC#N: 0.0

### C13H18O2S (±0.3 kcal/mol)

CS(=O)(=O)[C@H]1CC[C@H](Cc2ccccc2)C1: 0.3
CS(=O)(=O)[C@H]1CC[C@@H](Cc2ccccc2)C1: 0.0